Calculated bond lengths and angles (gas phase, atoms numbered as in the SMILES, hydrogens last)

**O=C(NB(O)O)Nc1ccc(C(F)(F)F)cc1**

bond,length (Å)
O1=C2,1.225
C2-N3,1.366
N3-B4,1.453
B4-O5,1.348
B4-O6,1.362
C2-N7,1.376
N7-C8,1.405
C8:C9,1.396
C9:C10,1.388
C10:C11,1.389
C11-C12,1.499
C12-F13,1.337
C12-F14,1.341
C12-F15,1.336
C11:C16,1.391
C16:C17,1.386
C17:C8,1.396

angle,value (degrees)
O1-C2-N3,123.1
O1-C2-N7,119.3
N3-C2-N7,117.6
C2-N3-B4,123.4
N3-B4-O5,122.1
N3-B4-O6,115.3
O5-B4-O6,122.6
C2-N7-C8,129.3
N7-C8-C9,121.6
N7-C8-C17,118.8
C9-C8-C17,119.5
C8-C9-C10,120.0
C9-C10-C11,120.1
C10-C11-C12,120.0

**O=C(NB(O)O)Nc1ccccc1**

bond,length (Å)
O1=C2,1.227
C2-N3,1.368
N3-B4,1.451
B4-O5,1.349
B4-O6,1.364
C2-N7,1.372
N7-C8,1.413
C8:C9,1.394
C9:C10,1.390
C10:C11,1.390
C11:C12,1.391
C12:C13,1.389
C13:C8,1.394

angle,value (degrees)
O1-C2-N3,122.9
O1-C2-N7,119.8
N3-C2-N7,117.4
C2-N3-B4,123.4
N3-B4-O5,122.1
N3-B4-O6,115.6
O5-B4-O6,122.4
C2-N7-C8,128.1
N7-C8-C9,121.0
N7-C8-C13,119.3
C9-C8-C13,119.7
C8-C9-C10,119.9
C9-C10-C11,120.4
C10-C11-C12,119.6

**O=C(NBr)NB(O)O**

bond,length (Å)
O1=C2,1.222
C2-N3,1.395
N3-Br4,1.860
C2-N5,1.357
N5-B6,1.455
B6-O7,1.360
B6-O8,1.348

angle,value (degrees)
O1-C2-N3,117.8
O1-C2-N5,124.4
N3-C2-N5,117.6
C2-N3-Br4,120.3
C2-N5-B6,123.3
N5-B6-O7,115.3
N5-B6-O8,122.0
O7-B6-O8,122.7

**O=C(NBr)NC1CC1**

bond,length (Å)
O1=C2,1.213
C2-N3,1.411
N3-Br4,1.873
C2-N5,1.354
N5-C6,1.429
C6-C7,1.498
C7-C8,1.504
C8-C6,1.495

angle,value (degrees)
O1-C2-N3,118.5
O1-C2-N5,125.0
N3-C2-N5,116.4
C2-N3-Br4,119.0
C2-N5-C6,120.1
N5-C6-C7,116.8
N5-C6-C8,117.8
C7-C6-C8,60.3
C6-C7-C8,59.7
C7-C8-C6,59.9

**O=C(NBr)N[C@H]1CO1**

bond,length (Å)
O1=C2,1.212
C2-N3,1.403
N3-Br4,1.867
C2-N5,1.361
N5-C6,1.413
C6-C7,1.453
C7-O8,1.439
O8-C6,1.422

angle,value (degrees)
O1-C2-N3,119.0
O1-C2-N5,124.9
N3-C2-N5,116.1
C2-N3-Br4,119.9
C2-N5-C6,120.1
N5-C6-C7,120.5
N5-C6-O8,117.1
C7-C6-O8,60.0
C6-C7-O8,58.9
C7-O8-C6,61.0

**O=C(NC1CCC1)NC1CCC1**

bond,length (Å)
O1=C2,1.217
C2-N3,1.380
N3-C4,1.439
C4-C5,1.545
C5-C6,1.545
C6-C7,1.546
C2-N8,1.379
N8-C9,1.439
C9-C10,1.545
C10-C11,1.545
C11-C12,1.546
C7-C4,1.536
C12-C9,1.536

angle,value (degrees)
O1-C2-N3,123.1
O1-C2-N8,123.0
N3-C2-N8,113.9
C2-N3-C4,118.9
N3-C4-C5,121.0
N3-C4-C7,117.4
C5-C4-C7,88.5
C4-C5-C6,87.4
C5-C6-C7,88.2
C6-C7-C4,87.6
C2-N8-C9,118.9
N8-C9-C10,121.0
N8-C9-C12,117.3
C10-C9-C12,88.5